Distorted molecules: calculated positions (Å), displacements from the relaxed shape (Å), forces (eV/Å, ±0.009) and work on the way back, half of force times distance (eV); atoms in the order of the SMILES, hydrogens last

C=CC/C=C\C(=C)C(C)(C)C

atom,x (Å),y (Å),z (Å),dx (Å),dy (Å),dz (Å),Fx (eV/Å),Fy (eV/Å),Fz (eV/Å),work (eV)
C1,-0.192,-3.407,-2.300,-0.060,-0.141,0.034,8.822,2.759,-4.109,0.529
C2,0.990,-2.636,-2.156,-0.060,0.034,0.023,-0.379,-1.781,-1.948,0.041
C3,1.532,-1.848,-1.009,0.063,0.010,-0.024,-8.378,3.986,-0.338,0.240
C4,0.617,-2.024,0.204,0.077,-0.074,0.020,-2.895,4.554,1.740,0.263
C5,-0.261,-0.994,0.800,0.025,0.000,0.171,5.636,-0.304,-8.302,0.639
C6,-0.506,0.389,0.141,-0.016,0.051,0.121,-0.136,-3.866,-7.830,0.571
C7,-0.781,0.486,-1.370,0.006,0.050,-0.088,4.893,-17.461,11.283,0.918
C8,-0.318,1.574,0.880,0.036,0.033,-0.066,-4.533,1.212,1.948,0.126
C9,-0.619,2.846,0.119,-0.002,-0.009,-0.099,-1.045,2.495,4.374,0.227
C10,-1.407,1.427,2.017,-0.056,0.002,-0.089,5.260,0.362,4.647,0.354
C11,0.936,1.600,1.498,-0.134,0.032,-0.013,9.016,0.772,1.165,0.599
H12,-0.907,-3.363,-1.693,-0.010,-0.158,-0.122,-5.554,0.177,5.188,0.303
H13,-0.339,-3.859,-3.243,0.019,-0.032,-0.014,-0.087,-0.535,-0.690,-0.013
H14,1.794,-2.628,-2.978,0.007,0.126,-0.008,-1.645,-0.431,0.803,0.036
H15,1.546,-0.680,-1.217,-0.039,0.137,0.073,-0.013,-2.320,0.023,0.158
H16,2.406,-2.096,-0.740,-0.054,0.106,-0.067,6.694,-2.135,1.547,0.346
H17,0.559,-2.957,0.702,0.001,-0.068,-0.027,0.260,-0.909,0.337,-0.026
H18,-0.815,-1.129,1.578,0.034,0.076,0.047,-2.961,-1.478,4.726,-0.005
H19,-0.985,1.248,-1.693,-0.038,-0.140,0.073,-3.689,14.309,-6.494,1.169
H20,-0.765,-0.538,-1.945,0.122,-0.085,-0.056,-0.328,2.432,1.072,0.153
H21,-0.557,3.730,0.974,-0.058,0.045,0.059,0.388,-1.909,-2.109,0.116
H22,-1.673,2.994,-0.121,-0.043,0.101,0.061,0.229,-0.562,-0.817,0.058
H23,0.110,3.026,-0.607,0.025,0.021,-0.005,0.699,0.455,-1.413,-0.017
H24,-1.185,0.534,2.789,-0.041,-0.026,0.055,-0.674,1.677,-2.152,0.067
H25,-1.308,2.316,2.723,-0.024,0.003,-0.013,-0.240,-0.777,-0.966,-0.008
H26,-2.300,1.429,1.606,0.073,0.084,-0.128,-4.397,-0.391,-1.628,0.073
H27,1.377,0.674,2.000,0.082,0.021,-0.058,-1.402,0.793,-0.644,0.030
H28,1.202,2.439,2.301,0.014,0.026,0.109,-0.973,-1.339,-1.989,0.133
H29,1.874,1.676,0.556,0.074,0.004,-0.151,-2.565,0.217,2.573,0.289

Sum of the work: 7.369 eV. Energy above the relaxed shape: 7.195 eV

O=C(O)CNC(=S)NOC(F)(F)F

atom,x (Å),y (Å),z (Å),dx (Å),dy (Å),dz (Å),Fx (eV/Å),Fy (eV/Å),Fz (eV/Å),work (eV)
O1,-0.280,-2.439,0.515,0.000,0.000,0.000,0.049,-0.016,0.033,0.000
C2,-1.207,-2.182,-0.198,0.000,0.000,0.000,-0.069,0.006,-0.046,0.000
O3,-2.222,-3.025,-0.453,0.000,0.000,0.000,0.028,0.019,0.005,0.000
C4,-1.388,-0.892,-0.971,0.000,0.000,0.000,-0.005,0.010,-0.013,0.000
N5,-0.453,0.115,-0.560,0.000,0.000,0.000,0.021,-0.056,-0.051,0.000
C6,-0.658,0.851,0.537,0.000,0.000,0.000,0.036,0.098,0.078,0.000
S7,-2.025,0.877,1.457,0.000,0.000,0.000,-0.013,-0.017,-0.003,0.000
N8,0.425,1.628,0.950,0.000,0.000,0.000,0.056,-0.025,-0.092,0.000
O9,1.316,1.991,-0.099,0.000,0.000,0.000,-0.731,0.820,-0.244,0.000
C10,2.581,1.585,0.230,0.000,0.000,0.000,-0.505,8.210,-0.719,0.000
F11,2.649,0.425,0.339,-0.009,0.157,-0.016,0.598,-10.968,1.086,0.872
F12,3.007,2.133,1.355,0.000,0.000,0.000,0.203,1.019,0.590,0.000
F13,3.358,1.969,-0.764,0.000,0.000,0.000,0.381,0.893,-0.648,0.000
H14,-2.045,-3.832,0.047,0.000,0.000,0.000,-0.005,-0.010,0.006,0.000
H15,-1.251,-1.103,-2.030,0.000,0.000,0.000,0.001,-0.001,0.013,0.000
H16,-2.403,-0.530,-0.819,0.000,0.000,0.000,0.010,-0.006,-0.002,0.000
H17,0.470,0.113,-0.961,0.000,0.000,0.000,-0.056,0.036,-0.010,0.000
H18,0.118,2.474,1.412,0.000,0.000,0.000,-0.001,-0.013,0.019,0.000

Sum of the work: 0.872 eV. Energy above the relaxed shape: 0.736 eV